Computed conformers of C1C[C@@H]2[C@@H]3CC[C@@H]3CN[C@@H]2C1 (gas phase, atoms numbered as in the SMILES, hydrogens last, ±0.1 kcal/mol)

conformer: shape | relative energy (kcal/mol)
- 1: differs in other angles | 0.00
- 2: differs in other angles | 1.21
- 3: differs in other angles | 2.62
- 4: differs in other angles | 3.71